Computed electron affinities of radicals (isolated molecules, 298.15 K, from a machine-learned potential, ±0.02 eV)

radical	anion	electron affinity (eV)
Cc1ccc(CC(C[O])CCO)cc1	Cc1ccc(CC(C[O-])CCO)cc1	2.858
Cc1ccc(CC(CO)CC[O])cc1	Cc1ccc(CC(CO)CC[O-])cc1	2.789
N#C[C](CO)CO	N#C[C-](CO)CO	2.205
N#CC(C[O])CO	N#CC(C[O-])CO	3.215
N#CCC(Br)C[O]	N#CCC(Br)C[O-]	2.931
N#C[CH]CC(CO)B(O)O	N#C[CH-]CC(CO)B(O)O	1.914
N#CCCC(C[O])B(O)O	N#CCCC(C[O-])B(O)O	2.462
N#CCCC(CO)B([O])O	N#CCCC(CO)B([O-])O	4.034
N#Cc1ccc(CC(C[O])C2CO2)cc1	N#Cc1ccc(CC(C[O-])C2CO2)cc1	2.671
N#Cc1ccc(CC(C[O])OC(F)(F)F)cc1	N#Cc1ccc(CC(C[O-])OC(F)(F)F)cc1	2.966
[NH]C(=O)C(CO)C[SiH3]	[NH-]C(=O)C(CO)C[SiH3]	3.475
NC(=O)[C](CO)C[SiH3]	NC(=O)[C-](CO)C[SiH3]	1.771
[NH]C(CO)CBr	[NH-]C(CO)CBr	1.926
NC(C[O])CBr	NC(C[O-])CBr	2.383